Calculated positions (Å), displacements from the relaxed shape (Å), forces (eV/Å, ±0.009) and work on the way back, half of force times distance (eV), a distorted molecule. Atoms in the order of the SMILES, hydrogens last

CS[C@@H](O)CC(=O)CCC(C)=O:

26
positions, displacements, forces, work
C -0.613 2.720 3.527 -0.017 -0.049 -0.078 2.445 4.573 5.609 0.352
S -0.618 1.194 2.857 0.002 0.020 0.085 0.218 -2.527 -1.046 0.070
C -1.355 1.661 1.335 0.040 -0.054 0.127 2.102 -1.673 -2.927 0.099
O -0.729 2.717 0.667 -0.037 -0.020 0.100 5.226 -2.360 -3.056 0.226
C -1.578 0.417 0.334 -0.009 -0.059 0.000 -1.385 4.559 3.097 0.128
C -0.400 0.010 -0.222 -0.145 0.133 -0.103 2.148 -8.091 2.678 0.832
O 0.628 0.439 -0.522 -0.053 -0.139 -0.069 4.619 5.859 -2.360 0.448
C -0.273 -1.510 -0.082 -0.113 0.117 0.059 4.857 -3.361 0.354 0.461
C 1.104 -2.146 -0.992 0.078 -0.038 -0.044 -2.900 3.032 3.842 0.255
C 0.791 -1.892 -2.382 -0.080 -0.118 0.036 5.268 2.369 -3.665 0.416
C 2.067 -1.891 -3.357 -0.031 0.028 -0.084 4.381 -5.813 15.622 0.805
O -0.153 -1.439 -2.942 0.040 -0.032 -0.073 -3.227 0.116 0.641 0.090
H 0.146 2.476 4.605 0.222 -0.157 0.056 -2.241 0.957 -2.919 0.406
H -0.027 3.634 3.042 0.039 0.140 0.047 -1.314 -2.313 0.542 0.175
H -1.590 3.125 4.007 0.020 0.011 0.207 1.446 -0.820 -1.075 0.101
H -2.217 2.142 1.420 0.155 0.017 -0.041 -4.474 1.007 1.479 0.368
H 0.168 2.172 0.101 0.095 -0.147 -0.044 -3.401 2.431 2.277 0.390
H -1.999 0.898 -0.503 0.107 0.135 0.073 -2.394 0.105 -0.746 0.148
H -1.913 -0.395 0.931 0.255 -0.124 0.078 -1.628 -0.467 -0.319 0.191
H -1.057 -1.903 -0.561 0.037 0.123 -0.024 -3.259 -1.954 -1.554 0.162
H -0.081 -2.148 0.888 0.011 -0.196 -0.013 -0.874 2.231 -1.124 0.216
H 1.968 -1.669 -0.416 0.014 -0.001 0.167 -0.803 -0.532 -1.857 0.160
H 1.162 -3.184 -0.924 0.026 0.008 -0.058 -0.019 -1.880 0.776 0.030
H 2.832 -1.195 -2.869 0.033 -0.071 0.141 -1.045 -0.825 -0.830 0.046
H 2.523 -3.030 -3.086 -0.072 -0.162 -0.010 -0.787 2.921 -1.566 0.200
H 1.850 -1.686 -4.189 0.015 0.152 0.133 -2.957 2.456 -11.876 0.625

Sum of the work: 7.402 eV. Energy above the relaxed shape: 7.725 eV